## Computed reaction energies (isolated molecules, 298.15 K, from a machine-learned potential, ±0.04 eV)

{"reaction": "O=Cc1ccc(Cc2ccccc2)nn1 + nitric acid, O[N+](=O)[O-] ⇌ O=Cc1cc([N+](=O)[O-])c(Cc2ccccc2)nn1 + water, O", "type": "nitration of the aromatic ring with nitric acid", "delta_h_ev": -1.010}